# Geometry, calculated (isolated molecules, Å, at the energy minimum)

16
C7H5NO2S
C 1.0205 0.4041 1.7167
H 1.1664 2.4416 2.5324
C 1.7714 -0.3434 2.6701
C -0.1839 0.6485 -0.0937
H -2.6605 -0.9532 -2.7791
H 2.9696 -1.5207 4.1925
H -1.5048 -2.2957 -3.0155
S -0.1289 2.2790 0.4611
H -1.1816 -0.6846 -3.7180
C -0.9293 0.3637 -1.3440
C -1.6141 -1.2267 -2.8817
C 2.4101 -0.9633 3.4834
O -1.4870 1.2334 -1.9687
C 0.8095 1.7605 1.7795
O -0.9033 -0.9206 -1.6739
N 0.4460 -0.2227 0.6390
SMILES: C#Cc1csc(C(=O)OC)n1

13
C6H2F3NS
C -1.2772 3.1722 -1.0071
C 0.0460 0.9022 1.4354
H -0.0231 1.6652 2.1909
H -1.6704 4.0477 -1.4612
F -0.3761 -3.0452 -0.8794
C 0.3831 -1.0738 0.1338
C -0.3018 1.0008 0.1119
S 0.6388 -0.6554 1.7804
C 0.7056 -2.4435 -0.3948
N -0.1030 -0.1428 -0.6255
F 1.1987 -3.2111 0.5839
C -0.8315 2.1726 -0.5020
F 1.6109 -2.3888 -1.3663
SMILES: C#Cc1csc(C(F)(F)F)n1

16
C7H7NS
H 0.9996 2.1993 0.6908
H -0.5278 2.2861 1.5611
H -0.6298 3.6415 -0.5385
C -0.0536 1.9253 0.6484
H -0.2278 2.2048 -1.4859
H 2.3999 -4.2483 -1.6054
S -1.4082 -0.4407 1.3711
H -1.2147 -2.8580 0.9668
C 1.1505 -2.6408 -0.6072
C 1.8118 -3.4999 -1.1357
C -0.7116 2.5568 -0.5771
H -1.7677 2.2947 -0.6285
N 0.7136 -0.3114 -0.0561
C -0.1250 0.4332 0.6011
C -0.7677 -1.9009 0.7638
C 0.3585 -1.6419 0.0312
SMILES: C#Cc1csc(CC)n1